Tautomers, computed (gas phase, 298.15 K, from a machine-learned potential, ±0.018 eV)

| tautomer A | tautomer B | ΔH (A to B) (eV) | ΔG (A to B) (eV) |
| --- | --- | --- | --- |
| C=CC(C)CC=C(O)O | C=CC(C)CCC(=O)O | -1.116 | -1.130 |
| C=CC(C)CC=C(O)OC | C=CC(C)CCC(=O)OC | -1.119 | -1.113 |
| C=CC(C)CCC(=C)O | C=CC(C)CCC(C)=O | -0.544 | -0.555 |
| C=CC(C)CC=C(C)O | C=CC(C)CCC(C)=O | -0.458 | -0.483 |
| C=CC(C)CCC(=N)O | C=CC(C)CCC(N)=O | -0.536 | -0.539 |
| C=CC(C)CC=C(N)O | C=CC(C)CCC(N)=O | -1.043 | -1.046 |